Proton affinities (computed, isolated molecules, 298.15 K, ±2 kJ/mol):

CCc1ccc(C(F)(F)F)cn1

{"ion_formed": "CCc1ccc(C(F)(F)F)c[nH+]1", "atom": "N", "proton_affinity_kj_per_mol": 915.2}

CCc1ccc(C(F)(F)F)nc1

{"ion_formed": "CCc1ccc(C(F)(F)F)[nH+]c1", "atom": "N", "proton_affinity_kj_per_mol": 904.0}

CCc1ccc(C)cn1

{"ion_formed": "CCc1ccc(C)c[nH+]1", "atom": "N", "proton_affinity_kj_per_mol": 963.2}